Calculated conformers of CSC/C=C/c1ccc([N+](=O)[O-])cc1 (gas phase, atoms numbered as in the SMILES, hydrogens last, machine-learned potential, ±0.1 kcal/mol)

conformer	shape	ΔE (kcal/mol)
1	C1-S2-C3-C4 -67°; S2-C3-C4-C5 112°; C4-C5-C6-C7 14°; C8-C9-N10-O11 1°	0.00
2	C1-S2-C3-C4 73°; S2-C3-C4-C5 10°; C4-C5-C6-C7 -9°; C8-C9-N10-O11 -180°	1.52
3	C1-S2-C3-C4 166°; S2-C3-C4-C5 113°; C4-C5-C6-C7 14°; C8-C9-N10-O11 0°	1.68
4	C1-S2-C3-C4 -167°; S2-C3-C4-C5 -110°; C4-C5-C6-C7 14°; C8-C9-N10-O11 180°	1.72
5	C1-S2-C3-C4 75°; S2-C3-C4-C5 118°; C4-C5-C6-C7 19°; C8-C9-N10-O11 -179°	1.86